**Tautomers (calculated, gas phase, 298.15 K, ±0.2 kcal/mol)**

{"tautomer_a": "CC(N)N=O", "tautomer_b": "CC(N)=NO", "delta_h_a_to_b_kcal_per_mol": -24.1, "delta_g_a_to_b_kcal_per_mol": -23.8}
{"tautomer_a": "CC(=N)NO", "tautomer_b": "CC(N)=NO", "delta_h_a_to_b_kcal_per_mol": -10.4, "delta_g_a_to_b_kcal_per_mol": -10.1}
{"tautomer_a": "C=C(S)NO", "tautomer_b": "CC(S)=NO", "delta_h_a_to_b_kcal_per_mol": -18.2, "delta_g_a_to_b_kcal_per_mol": -18.3}
{"tautomer_a": "CC(S)N=O", "tautomer_b": "CC(S)=NO", "delta_h_a_to_b_kcal_per_mol": -20.7, "delta_g_a_to_b_kcal_per_mol": -20.3}
{"tautomer_a": "CC(=S)NO", "tautomer_b": "CC(S)=NO", "delta_h_a_to_b_kcal_per_mol": -1.2, "delta_g_a_to_b_kcal_per_mol": -1.3}
{"tautomer_a": "CCC(C)N=O", "tautomer_b": "CCC(C)=NO", "delta_h_a_to_b_kcal_per_mol": -17.3, "delta_g_a_to_b_kcal_per_mol": -17.1}
{"tautomer_a": "CCC(COC)N=O", "tautomer_b": "CCC(COC)=NO", "delta_h_a_to_b_kcal_per_mol": -16.6, "delta_g_a_to_b_kcal_per_mol": -16.1}